**Bonds broken and formed, computed (gas phase, 298.15 K, bond dissociation enthalpies in kcal/mol, from a machine-learned potential, ±0.7 kcal/mol)**

O=C(CCc1ccccc1)c1cccc(Br)c1 + chlorine, ClCl -> hydrogen chloride, Cl + O=C(c1cccc(Br)c1)C(Cl)Cc1ccccc1
Broken: H-C in O=C(CCc1ccccc1)c1cccc(Br)c1 92.1, Cl-Cl in chlorine, ClCl 57.8
Formed: H-Cl in hydrogen chloride, Cl 103.0, C-Cl in O=C(c1cccc(Br)c1)C(Cl)Cc1ccccc1 74.2
ΔH = 149.9 - 177.2 = -27.3 kcal/mol